Computed conformers (isolated molecules, atoms numbered as in the SMILES, hydrogens last, ±0.1 kcal/mol)

CS(=O)(=O)C/N=C/CN:

conformer,shape,relative energy (kcal/mol)
1,C1-S2-C5-N6 59°; S2-C5-N6-C7 106°; N6-C7-C8-N9 4°; C7-C8-N9-H18 62°,0.00
2,C1-S2-C5-N6 -54°; S2-C5-N6-C7 -91°; N6-C7-C8-N9 -12°; C7-C8-N9-H18 156°,0.56
3,C1-S2-C5-N6 -61°; S2-C5-N6-C7 -101°; N6-C7-C8-N9 -113°; C7-C8-N9-H18 52°,0.58
4,C1-S2-C5-N6 58°; S2-C5-N6-C7 103°; N6-C7-C8-N9 -129°; C7-C8-N9-H18 -166°,0.79
5,C1-S2-C5-N6 60°; S2-C5-N6-C7 108°; N6-C7-C8-N9 130°; C7-C8-N9-H18 -69°,0.81

CS(=O)(=O)C/N=C\CN:

conformer,shape,relative energy (kcal/mol)
1,C1-S2-C5-N6 57°; S2-C5-N6-C7 89°; N6-C7-C8-N9 -119°; C7-C8-N9-H18 -167°; hydrogen bond N9-H···O3 2.29 Å,0.00
2,C1-S2-C5-N6 -56°; S2-C5-N6-C7 -92°; N6-C7-C8-N9 3°; C7-C8-N9-H18 72°; hydrogen bond N9-H···O3 2.17 Å,0.99
3,C1-S2-C5-N6 57°; S2-C5-N6-C7 87°; N6-C7-C8-N9 148°; C7-C8-N9-H18 -75°,1.12
4,C1-S2-C5-N6 -59°; S2-C5-N6-C7 -87°; N6-C7-C8-N9 -140°; C7-C8-N9-H18 57°,1.74

CP(C)/C=C/c1cccc(-c2ccccc2)c1:

conformer,shape,relative energy (kcal/mol)
1,C1-P2-C4-C5 -129°; C4-C5-C6-C7 -177°; C9-C10-C11-C12 -40°,0.00
2,C1-P2-C4-C5 -129°; C4-C5-C6-C7 -173°; C9-C10-C11-C12 39°,0.00
3,C1-P2-C4-C5 -130°; C4-C5-C6-C7 6°; C9-C10-C11-C12 -141°,0.05

OB(O)[C@H]1CNCc2ccccc21:

conformer,shape,relative energy (kcal/mol)
1,H14-O1-B2-O3 -1°; O1-B2-O3-H15 -177°; O1-B2-C4-C5 40°,0.00
2,H14-O1-B2-O3 178°; O1-B2-O3-H15 0°; O1-B2-C4-C5 -108°,0.74
3,H14-O1-B2-O3 -179°; O1-B2-O3-H15 -180°; O1-B2-C4-C5 -132°,2.69
4,H14-O1-B2-O3 1°; O1-B2-O3-H15 -3°; O1-B2-C4-C5 -29°; hydrogen bond N6-H···O1 2.29 Å,3.85

CS(=O)(=O)[C@H]1CCC[C@H](O)O1:

conformer,shape,relative energy (kcal/mol)
1,C1-S2-C5-C6 -174°; C8-C9-O10-H23 173°; S2 on C5 equatorial; O10 on C9 axial,0.00
2,C1-S2-C5-C6 -71°; C8-C9-O10-H23 178°; S2 on C5 equatorial; O10 on C9 axial,0.29
3,C1-S2-C5-C6 176°; C8-C9-O10-H23 169°,3.28
4,C1-S2-C5-C6 68°; C8-C9-O10-H23 177°; S2 on C5 equatorial; O10 on C9 axial,3.42
5,C1-S2-C5-C6 -177°; C8-C9-O10-H23 -52°,4.14

CS(=O)(=O)[C@H]1CCC[C@@H](O)O1:

conformer,shape,relative energy (kcal/mol)
1,C1-S2-C5-C6 -179°; C8-C9-O10-H23 50°; hydrogen bond O10-H···O3 1.99 Å,0.00
2,C1-S2-C5-C6 -174°; C8-C9-O10-H23 57°; S2 on C5 equatorial; O10 on C9 equatorial,1.11
3,C1-S2-C5-C6 -71°; C8-C9-O10-H23 179°; S2 on C5 equatorial; O10 on C9 equatorial,1.26
4,C1-S2-C5-C6 170°; C8-C9-O10-H23 153°; hydrogen bond O10-H···O3 1.99 Å,1.45
5,C1-S2-C5-C6 -75°; C8-C9-O10-H23 55°; S2 on C5 equatorial; O10 on C9 equatorial,2.72